Relaxed molecules: computed positions (Å); atoms in the order of the SMILES, hydrogens last

atom x y z
F1 2.79 3.20 -3.15
C2 1.93 2.24 -3.49
F3 2.60 1.37 -4.26
F4 1.00 2.81 -4.27
C5 1.32 1.58 -2.29
C6 0.89 0.26 -2.38
C7 0.27 -0.33 -1.28
C8 0.09 0.38 -0.09
C9 -0.60 -0.25 1.07
C10 -0.17 -1.40 1.61
C11 1.03 -2.15 1.20
C12 1.57 -3.21 2.05
O13 0.81 -3.55 0.90
C14 -1.81 0.46 1.55
C15 -2.95 -0.28 2.19
C16 -3.10 0.29 0.80
C17 0.51 1.71 -0.03
C18 1.13 2.30 -1.12
H19 1.03 -0.30 -3.29
H20 -0.07 -1.36 -1.34
H21 -0.74 -1.83 2.43
H22 1.71 -1.66 0.52
H23 1.08 -3.43 3.00
H24 2.62 -3.45 2.00
H25 -1.63 1.46 1.93
H26 -3.47 0.20 3.00
H27 -2.87 -1.36 2.27
H28 -3.73 1.15 0.67
H29 -3.10 -0.41 -0.02
H30 0.38 2.27 0.88
H31 1.48 3.33 -1.06

Bonds of each atom but hydrogen, with their lengths:
F1: C2 1.33
C2: F1 1.33, F3 1.34, F4 1.34, C5 1.50
F3: C2 1.34
F4: C2 1.34
C5: C2 1.50, C6 1.39, C18 1.39
C6: C5 1.39, C7 1.39, H19 1.08
C7: C6 1.39, C8 1.40, H20 1.09
C8: C7 1.40, C9 1.49, C17 1.40
C9: C8 1.49, C10 1.34, C14 1.48
C10: C9 1.34, C11 1.47, H21 1.09
C11: C10 1.47, C12 1.46, O13 1.45, H22 1.08
C12: C11 1.46, O13 1.42, H23 1.09, H24 1.08
O13: C11 1.45, C12 1.42
C14: C9 1.48, C15 1.50, C16 1.50, H25 1.08
C15: C14 1.50, C16 1.51, H26 1.08, H27 1.09
C16: C14 1.50, C15 1.51, H28 1.07, H29 1.08
C17: C8 1.40, C18 1.39, H30 1.08
C18: C5 1.39, C17 1.39, H31 1.09

Double bond: C9=C10
Aromatic bonds: C5:C6, C5:C18, C6:C7, C7:C8, C8:C17, C17:C18

SMILES: FC(F)(F)c1ccc(/C(=C\[C@H]2CO2)C2CC2)cc1

---

atom x y z
C1 -1.17 0.94 -2.45
C2 -1.04 0.16 -1.38
C3 -0.18 0.51 -0.21
S4 1.20 -0.69 0.01
C5 1.95 -0.50 -1.53
C6 3.06 -1.11 -1.97
N7 3.79 -2.05 -1.17
O8 3.36 -2.30 -0.05
O9 4.80 -2.54 -1.67
C10 -0.95 0.50 1.09
C11 -1.15 1.68 1.80
C12 -1.89 1.63 2.98
N13 -2.42 0.51 3.48
C14 -2.22 -0.61 2.79
C15 -1.50 -0.67 1.60
H16 -0.65 1.89 -2.52
H17 -1.81 0.66 -3.28
H18 -1.57 -0.78 -1.32
H19 0.26 1.50 -0.35
H20 1.46 0.17 -2.22
H21 3.49 -0.95 -2.95
H22 -0.75 2.61 1.45
H23 -2.06 2.54 3.55
H24 -2.65 -1.51 3.21
H25 -1.37 -1.62 1.10

Bonds of each atom but hydrogen, with their lengths:
C1: C2 1.33, H16 1.09, H17 1.08
C2: C1 1.33, C3 1.49, H18 1.08
C3: C2 1.49, S4 1.84, C10 1.51, H19 1.09
S4: C3 1.84, C5 1.72
C5: S4 1.72, C6 1.34, H20 1.08
C6: C5 1.34, N7 1.43, H21 1.08
N7: C6 1.43, O8 1.23, O9 1.23
O8: N7 1.23
O9: N7 1.23
C10: C3 1.51, C11 1.39, C15 1.39
C11: C10 1.39, C12 1.39, H22 1.07
C12: C11 1.39, N13 1.34, H23 1.09
N13: C12 1.34, C14 1.33
C14: N13 1.33, C15 1.39, H24 1.08
C15: C10 1.39, C14 1.39, H25 1.08

Double bonds: C1=C2, C5=C6, N7=O8
Aromatic bonds: C10:C11, C10:C15, C11:C12, C12:N13, N13:C14, C14:C15

SMILES: C=C[C@H](S/C=C\[N+](=O)[O-])c1ccncc1

---

atom x y z
C1 1.34 0.13 1.80
C2 1.17 0.57 0.37
O3 1.62 1.62 -0.05
C4 0.41 -0.35 -0.58
O5 0.35 0.28 -1.85
C6 -0.94 -0.70 -0.04
C7 -2.12 -0.37 -0.59
O8 -2.33 0.33 -1.72
H9 2.10 0.74 2.28
H10 0.39 0.26 2.32
H11 1.60 -0.92 1.85
H12 1.01 -1.26 -0.67
H13 0.87 1.09 -1.74
H14 -0.97 -1.29 0.86
H15 -3.04 -0.67 -0.12
H16 -1.45 0.52 -2.10

Bonds of each atom but hydrogen, with their lengths:
C1: C2 1.51, H9 1.09, H10 1.09, H11 1.08
C2: C1 1.51, O3 1.22, C4 1.53
O3: C2 1.22
C4: C2 1.53, O5 1.42, C6 1.50, H12 1.09
O5: C4 1.42, H13 0.97
C6: C4 1.50, C7 1.34, H14 1.08
C7: C6 1.34, O8 1.35, H15 1.08
O8: C7 1.35, H16 0.98

Double bonds: C2=O3, C6=C7

SMILES: CC(=O)[C@H](O)/C=C\O

---

atom x y z
C1 -2.35 0.91 3.94
C2 -1.06 1.23 3.82
C3 0.04 0.27 3.50
C4 0.74 0.58 2.18
C5 1.92 -0.35 1.89
C6 2.03 -0.43 0.35
C7 0.88 0.44 -0.20
C8 0.34 0.01 -1.54
C9 0.37 0.87 -2.63
C10 -0.13 0.49 -3.87
C11 -0.69 -0.77 -4.05
N12 -1.14 -1.18 -5.31
C13 -0.73 -1.64 -2.96
C14 -0.22 -1.25 -1.73
C15 -0.14 0.44 0.94
H16 -2.68 -0.12 3.82
H17 -3.10 1.65 4.16
H18 -0.77 2.27 3.94
H19 -0.37 -0.75 3.46
H20 0.78 0.29 4.31
H21 1.10 1.61 2.22
H22 1.71 -1.34 2.30
H23 2.84 0.00 2.36
H24 2.99 -0.09 -0.03
H25 1.90 -1.46 0.01
H26 1.25 1.47 -0.30
H27 0.80 1.86 -2.52
H28 -0.08 1.18 -4.71
H29 -1.43 -0.42 -5.91
H30 -1.85 -1.90 -5.27
H31 -1.15 -2.63 -3.08
H32 -0.27 -1.95 -0.90
H33 -0.66 -0.52 0.98
H34 -0.89 1.22 0.85

Bonds of each atom but hydrogen, with their lengths:
C1: C2 1.33, H16 1.09, H17 1.08
C2: C1 1.33, C3 1.49, H18 1.09
C3: C2 1.49, C4 1.53, H19 1.10, H20 1.10
C4: C3 1.53, C5 1.53, C15 1.53, H21 1.09
C5: C4 1.53, C6 1.55, H22 1.09, H23 1.09
C6: C5 1.55, C7 1.54, H24 1.09, H25 1.09
C7: C6 1.54, C8 1.51, C15 1.53, H26 1.10
C8: C7 1.51, C9 1.39, C14 1.39
C9: C8 1.39, C10 1.39, H27 1.08
C10: C9 1.39, C11 1.39, H28 1.09
C11: C10 1.39, N12 1.40, C13 1.40
N12: C11 1.40, H29 1.01, H30 1.01
C13: C11 1.40, C14 1.39, H31 1.08
C14: C8 1.39, C13 1.39, H32 1.09
C15: C4 1.53, C7 1.53, H33 1.09, H34 1.09

Double bond: C1=C2
Aromatic bonds: C8:C9, C8:C14, C9:C10, C10:C11, C11:C13, C13:C14

SMILES: C=CC[C@H]1CC[C@@H](c2ccc(N)cc2)C1

---

atom x y z
Br1 -2.04 -1.83 0.58
C2 -0.43 -0.95 1.29
C3 0.90 -1.46 0.92
C4 0.52 -0.35 0.35
C5 0.70 0.73 -0.61
C6 -0.50 1.29 -1.25
O7 0.16 1.99 -0.21
H8 -0.68 -0.53 2.25
H9 1.59 -2.27 1.03
H10 1.65 0.78 -1.12
H11 -0.39 1.73 -2.24
H12 -1.47 0.88 -1.00

Bonds of each atom but hydrogen, with their lengths:
Br1: C2 1.97
C2: Br1 1.97, C3 1.47, C4 1.46, H8 1.08
C3: C2 1.47, C4 1.30, H9 1.07
C4: C2 1.46, C3 1.30, C5 1.46
C5: C4 1.46, C6 1.47, O7 1.43, H10 1.08
C6: C5 1.47, O7 1.42, H11 1.09, H12 1.08
O7: C5 1.43, C6 1.42

Double bond: C3=C4

SMILES: Br[C@H]1C=C1[C@H]1CO1

---

atom x y z
C1 -1.70 -1.36 2.17
O2 -0.83 -0.44 2.81
C3 -0.09 0.32 1.88
C4 0.92 -0.50 1.11
C5 1.78 -1.38 1.97
C6 1.05 -0.42 -0.22
Si7 0.10 0.61 -1.46
C8 0.84 0.22 -3.13
C9 0.29 2.44 -1.12
C10 -1.72 0.16 -1.50
H11 -2.21 -1.91 2.95
H12 -2.44 -0.83 1.56
H13 -1.15 -2.06 1.53
H14 -0.77 0.84 1.19
H15 0.43 1.07 2.47
H16 2.30 -0.79 2.72
H17 2.50 -1.92 1.37
H18 1.17 -2.10 2.52
H19 1.85 -1.03 -0.64
H20 1.90 0.48 -3.16
H21 0.76 -0.84 -3.36
H22 0.34 0.77 -3.93
H23 -0.14 2.72 -0.16
H24 -0.22 3.02 -1.89
H25 1.34 2.72 -1.12
H26 -1.85 -0.92 -1.62
H27 -2.24 0.46 -0.59
H28 -2.20 0.66 -2.34

Bonds of each atom but hydrogen, with their lengths:
C1: O2 1.42, H11 1.08, H12 1.10, H13 1.10
O2: C1 1.42, C3 1.41
C3: O2 1.41, C4 1.51, H14 1.10, H15 1.09
C4: C3 1.51, C5 1.50, C6 1.34
C5: C4 1.50, H16 1.09, H17 1.08, H18 1.09
C6: C4 1.34, Si7 1.87, H19 1.09
Si7: C6 1.87, C8 1.87, C9 1.87, C10 1.88
C8: Si7 1.87, H20 1.09, H21 1.09, H22 1.09
C9: Si7 1.87, H23 1.09, H24 1.09, H25 1.09
C10: Si7 1.88, H26 1.09, H27 1.09, H28 1.09

Double bond: C4=C6

SMILES: COC/C(C)=C\[Si](C)(C)C

---

atom x y z
N1 -4.49 1.49 -3.12
C2 -3.58 1.19 -2.48
C3 -2.44 0.81 -1.69
C4 -1.21 1.43 -1.91
C5 -0.11 1.06 -1.15
C6 -0.23 0.08 -0.16
C7 0.94 -0.31 0.65
N8 0.75 -1.26 1.58
C9 1.82 -1.60 2.30
C10 3.06 -1.02 2.12
C11 3.14 -0.05 1.13
N12 2.10 0.31 0.39
C13 -1.47 -0.53 0.06
C14 -2.57 -0.16 -0.70
H15 -1.12 2.18 -2.68
H16 0.85 1.52 -1.31
H17 1.66 -2.37 3.05
H18 3.92 -1.30 2.71
H19 4.08 0.46 0.92
H20 -1.56 -1.28 0.82
H21 -3.53 -0.63 -0.54

Bonds of each atom but hydrogen, with their lengths:
N1: C2 1.15
C2: N1 1.15, C3 1.44
C3: C2 1.44, C4 1.39, C14 1.39
C4: C3 1.39, C5 1.39, H15 1.08
C5: C4 1.39, C6 1.40, H16 1.08
C6: C5 1.40, C7 1.48, C13 1.40
C7: C6 1.48, N8 1.34, N12 1.34
N8: C7 1.34, C9 1.33
C9: N8 1.33, C10 1.38, H17 1.09
C10: C9 1.38, C11 1.39, H18 1.08
C11: C10 1.39, N12 1.33, H19 1.09
N12: C7 1.34, C11 1.33
C13: C6 1.40, C14 1.39, H20 1.07
C14: C3 1.39, C13 1.39, H21 1.08

Triple bond: N1#C2
Aromatic bonds: C3:C4, C3:C14, C4:C5, C5:C6, C6:C13, C7:N8, C7:N12, N8:C9, C9:C10, C10:C11, C11:N12, C13:C14

SMILES: N#Cc1ccc(-c2ncccn2)cc1

---

atom x y z
C1 0.41 1.36 2.13
C2 0.60 1.05 0.85
C3 1.48 -0.07 0.37
C4 0.68 -1.18 -0.33
C5 -0.03 -0.72 -1.57
C6 -1.30 -0.33 -1.62
N7 -2.19 -0.32 -0.55
H8 0.92 0.83 2.92
H9 -0.25 2.17 2.42
H10 0.07 1.60 0.08
H11 2.22 0.33 -0.33
H12 2.02 -0.49 1.22
H13 -0.04 -1.60 0.38
H14 1.37 -1.99 -0.59
H15 0.53 -0.72 -2.50
H16 -1.74 -0.04 -2.57
H17 -1.76 -0.20 0.36
H18 -2.96 0.32 -0.66

Bonds of each atom but hydrogen, with their lengths:
C1: C2 1.33, H8 1.08, H9 1.08
C2: C1 1.33, C3 1.50, H10 1.08
C3: C2 1.50, C4 1.54, H11 1.09, H12 1.09
C4: C3 1.54, C5 1.50, H13 1.09, H14 1.10
C5: C4 1.50, C6 1.33, H15 1.09
C6: C5 1.33, N7 1.39, H16 1.09
N7: C6 1.39, H17 1.01, H18 1.01

Double bonds: C1=C2, C5=C6

SMILES: C=CCC/C=C\N